Conformers of C#CCC(=O)/C=C\[C@@H](O)C#N, computed (gas phase, atoms numbered as in the SMILES, hydrogens last, ±0.004 eV)

| conformer | shape | ΔE (eV) |
| --- | --- | --- |
| 1 | C2-C3-C4-O5 133°; C3-C4-C6-C7 -152°; C6-C7-C8-O9 -66°; C7-C8-O9-H18 63°; hydrogen bond O9-H···O5 1.87 Å | 0.000 |
| 2 | C2-C3-C4-O5 137°; C3-C4-C6-C7 164°; C6-C7-C8-O9 74°; C7-C8-O9-H18 -74°; hydrogen bond O9-H···O5 1.99 Å | 0.008 |
| 3 | C2-C3-C4-O5 -127°; C3-C4-C6-C7 160°; C6-C7-C8-O9 74°; C7-C8-O9-H18 -74°; hydrogen bond O9-H···O5 2.00 Å | 0.012 |
| 4 | C2-C3-C4-O5 -142°; C3-C4-C6-C7 -162°; C6-C7-C8-O9 -63°; C7-C8-O9-H18 64°; hydrogen bond O9-H···O5 1.85 Å | 0.014 |